**Computed isomers (gas phase, 298.15 K)**

C13H24O6 (±1.2 kJ/mol):

isomer: ΔH relative to the lowest isomer listed (kJ/mol)
- COCO[C@@]1(O)OC[C@@H]2C[C@](O)(CCO)CCC[C@H]21: 0.0
- COCO[C@@]1(O)OC[C@H]2C[C@@](O)(CCO)CCC[C@@H]21: 1.4
- COCO[C@@]1(O)OC[C@@H]2C[C@](O)(CCO)CCC[C@@H]21: 5.0
- COCO[C@@]1(O)OC[C@@H]2C[C@@](O)(CCO)CCC[C@H]21: 6.3

C8H13OP (±1.9 kJ/mol):

- C=C(C)CC(=C=O)P(C)C: 0.0
- C#CCCC(=O)CP(C)C: 51.5

C16H13N7 (±4 kJ/mol):

- c1cc2c(CCCc3ccc4cncnc4n3)nncc2nn1: 0.0
- Cc1nnnc2cc(NCc3cccc4ccncc34)nnc12: 69.8

C14H20OSi (±1.1 kJ/mol):

- C[Si](C)(C)/C=C/[C@@H]1C[C@@H]1Oc1ccccc1: 0.0
- C[Si](C)(C)/C=C/[C@@H]1C[C@H]1Oc1ccccc1: 3.5
- C[Si](C)(C)/C=C\[C@@H]1C[C@H]1Oc1ccccc1: 4.5
- C[Si](C)(C)/C=C\[C@@H]1C[C@@H]1Oc1ccccc1: 8.1